Tautomeric equilibria (calculated, gas phase, 298.15 K, from a machine-learned potential, ±2 kJ/mol):

tautomer A: tautomer B; ΔH (A to B) (kJ/mol); ΔG (A to B) (kJ/mol)
C=CC(=O)COc1ccccc1: C=CC(O)=COc1ccccc1; 18.6; 19.1
C=CCCC(C)C(=O)O: C=CCCC(C)=C(O)O; 102.4; 101.3
O=[N+]([O-])c1cccnc1S: O=[N+]([O-])c1ccc[nH]c1=S; 27.7; 26.4
N#Cc1cccc(NCC(N)=O)c1: N#Cc1cccc(N=CC(N)O)c1; 93.0; 92.2
N#Cc1cccc(NCC(N)=O)c1: N#Cc1cccc(NCC(=N)O)c1; 50.6; 51.5
N#Cc1cccc(NCC(N)=O)c1: N#Cc1cccc(NC=C(N)O)c1; 83.7; 84.0
C=CC(NC(C)=O)SC=C[N+](=O)[O-]: C=CC(N=C(C)O)SC=C[N+](=O)[O-]; 54.3; 57.4
C=CC(NC(C)=O)SC=C[N+](=O)[O-]: C=CC(NC(C)=O)SC=C=[N+]([O-])O; 152.4; 154.1
C=CC(NC(C)=O)SC=C[N+](=O)[O-]: C=CC(N=C(C)O)SC=C=[N+]([O-])O; 207.6; 209.6
C=CC(NC(C)=O)SC=C[N+](=O)[O-]: C=CC(NC(=C)O)SC=C=[N+]([O-])O; 276.1; 281.7
NCC(=O)C=CC(O)Cc1ccccc1: NC=C(O)C=CC(O)Cc1ccccc1; 12.9; 20.3
NCC(=O)C=CC(O)Cc1ccccc1: N=CC(O)C=CC(O)Cc1ccccc1; 45.9; 50.3
O=C(O)C(F)C(=O)O: O=C(O)C(F)=C(O)O; 34.5; 36.7
O=[N+]([O-])C1CN([N+](=O)[O-])CCO1: O=[N+]([O-])N1CCOC(=[N+]([O-])O)C1; 52.1; 51.0